# Conformers, calculated (isolated molecules, atoms numbered as in the SMILES, hydrogens last, ±0.4 kJ/mol)

## OB(O)NC(=S)NCc1ccccc1

conformer: shape | energy above the lowest (kJ/mol)
1: H15-O1-B2-O3 -180°; O1-B2-O3-H16 0°; O1-B2-N4-C5 0°; B2-N4-C5-S6 0°; N4-C5-N7-C8 -176° | 0.00
2: H15-O1-B2-O3 1°; O1-B2-O3-H16 0°; O1-B2-N4-C5 0°; B2-N4-C5-S6 179°; N4-C5-N7-C8 178°; hydrogen bond N7-H···O1 1.94 Å | 20.11
3: H15-O1-B2-O3 1°; O1-B2-O3-H16 1°; O1-B2-N4-C5 180°; B2-N4-C5-S6 -178°; N4-C5-N7-C8 -177°; hydrogen bond N7-H···O3 1.95 Å | 23.87
4: H15-O1-B2-O3 -4°; O1-B2-O3-H16 167°; O1-B2-N4-C5 179°; B2-N4-C5-S6 144°; N4-C5-N7-C8 172° | 25.44
5: H15-O1-B2-O3 170°; O1-B2-O3-H16 174°; O1-B2-N4-C5 -2°; B2-N4-C5-S6 152°; N4-C5-N7-C8 -176° | 36.07

## Cc1cocc1Cc1ccccc1

1: C5-C6-C7-C8 120°; C6-C7-C8-C9 136° | 0.00
2: C5-C6-C7-C8 0°; C6-C7-C8-C9 94° | 1.93

## C=CNC(=O)NCl

1: C1-C2-N3-C4 -178°; C2-N3-C4-O5 0°; N3-C4-N6-Cl7 -29° | 0.00
2: C1-C2-N3-C4 -3°; C2-N3-C4-O5 1°; N3-C4-N6-Cl7 30° | 8.00
3: C1-C2-N3-C4 -174°; C2-N3-C4-O5 -1°; N3-C4-N6-Cl7 169° | 14.52
4: C1-C2-N3-C4 175°; C2-N3-C4-O5 -159°; N3-C4-N6-Cl7 56° | 16.63

## CC(C)C/C=C\c1cccc(F)c1

1: C1-C2-C4-C5 -64°; C2-C4-C5-C6 135°; C5-C6-C7-C8 40° | 0.00
2: C1-C2-C4-C5 -175°; C2-C4-C5-C6 105°; C5-C6-C7-C8 144° | 0.52
3: C1-C2-C4-C5 167°; C2-C4-C5-C6 -135°; C5-C6-C7-C8 -41° | 3.29
4: C1-C2-C4-C5 61°; C2-C4-C5-C6 122°; C5-C6-C7-C8 -137° | 4.34
5: C1-C2-C4-C5 62°; C2-C4-C5-C6 113°; C5-C6-C7-C8 51° | 4.60

## COC[C@@H]1C=CCC[C@H]1[N+](=O)[O-]

1: C1-O2-C3-C4 178°; O2-C3-C4-C5 62°; C8-C9-N10-O11 -103° | 0.00
2: C1-O2-C3-C4 179°; O2-C3-C4-C5 -63°; C8-C9-N10-O11 60° | 1.95
3: C1-O2-C3-C4 -176°; O2-C3-C4-C5 -178°; C8-C9-N10-O11 73° | 2.67
4: C1-O2-C3-C4 82°; O2-C3-C4-C5 176°; C8-C9-N10-O11 -97° | 2.90
5: C1-O2-C3-C4 178°; O2-C3-C4-C5 -172°; C8-C9-N10-O11 116° | 3.67

## CC(=O)NC[C@@H](O)CC(C)(C)C

1: C1-C2-N4-C5 174°; C2-N4-C5-C6 67°; N4-C5-C6-O7 -86°; C5-C6-O7-H20 44°; C5-C6-C8-C9 163°; hydrogen bond O7-H···O3 1.84 Å | 0.00
2: C1-C2-N4-C5 -175°; C2-N4-C5-C6 -70°; N4-C5-C6-O7 85°; C5-C6-O7-H20 -41°; C5-C6-C8-C9 95°; hydrogen bond O7-H···O3 1.85 Å | 2.41
3: C1-C2-N4-C5 -173°; C2-N4-C5-C6 -72°; N4-C5-C6-O7 83°; C5-C6-O7-H20 -37°; C5-C6-C8-C9 95°; hydrogen bond O7-H···O3 1.85 Å | 2.47
4: C1-C2-N4-C5 -171°; C2-N4-C5-C6 81°; N4-C5-C6-O7 65°; C5-C6-O7-H20 -174°; C5-C6-C8-C9 94° | 4.54
5: C1-C2-N4-C5 -171°; C2-N4-C5-C6 90°; N4-C5-C6-O7 56°; C5-C6-O7-H20 87°; C5-C6-C8-C9 166° | 6.89